## Vibrations of CCOc1nnccc1C(=O)[C@H]1CNC[C@@H](OC(F)(F)F)[C@@H]1C, C14H18F3N3O3, computed (gas phase, harmonic)

Harmonic vibrations (cm^-1): 23, 32, 45, 65, 66, 74, 91, 105, 111, 124, 151, 182, 192, 211, 216, 251, 256, 277, 282, 305, 336, 362, 378, 397, 410, 428, 459, 498, 506, 533, 559, 588, 621, 637, 648, 654, 667, 710, 735, 789, 808, 817, 830, 842, 849, 880, 889, 901, 938, 949, 976, 991, 996, 1013, 1032, 1053, 1068, 1078, 1085, 1122, 1132, 1134, 1152, 1155, 1182, 1185, 1188, 1206, 1220, 1250, 1265, 1280, 1302, 1303, 1317, 1320, 1342, 1354, 1362, 1380, 1385, 1402, 1407, 1414, 1417, 1421, 1426, 1475, 1478, 1488, 1495, 1499, 1503, 1510, 1515, 1528, 1595, 1624, 1737, 3040, 3043, 3047, 3051, 3058, 3070, 3073, 3078, 3107, 3112, 3117, 3121, 3128, 3133, 3139, 3202, 3217, 3532
Zero-point energy: 8.847 eV
Entropy at 298.15 K (vibrations below 60 cm^-1 counted as 60): 635.1 J/(mol K)
Rotational constants (GHz): 0.330, 0.244, 0.190